**Heats of reaction (computed, isolated molecules, 298.15 K, from a machine-learned potential, ±0.6 kcal/mol)**

reaction: type | ΔH (kcal/mol) | Gibbs energy of reaction (kcal/mol) | log10 K
ON=CCCCCC1CC1 + water, O ⇌ O=CCCCCC1CC1 + hydroxylamine, NO: reverse of the oxime formation | 12.4 | 10.1 | -7.4
O=CC(Cl)CCCCc1ccccc1 + hydrogen chloride, Cl ⇌ O=CCCCCCc1ccccc1 + chlorine, ClCl: reverse of the chlorination of a saturated carbon | 28.1 | 27.5 | -20.2
N#CC(O)CCCCS ⇌ O=CCCCCS + hydrogen cyanide, C#N: reverse of the addition of hydrogen cyanide to the carbonyl group | 12.8 | 1.6 | -1.1
CCCCP(=O)(O)O + fluoromethane, CF ⇌ O=P(O)(O)CCCCF + methane, C: reverse of the exchange of groups with methane | -6.8 | -3.6 | 2.7